## Effects of one substituent (computed, isolated molecules, 298.15 K, machine-learned potential, ±0.5 kcal/mol)

### Bond dissociation enthalpy

substituent: molecule, product, bond dissociation enthalpy (kcal/mol)
methylthio: CSc1ccc(Br)o1, CSc1[c]cc(Br)o1 + [H], 118.7
dimethylamino: CN(C)c1ccc(Br)o1, CN(C)c1[c]cc(Br)o1 + [H], 118.8
silyl: [SiH3]c1ccc(Br)o1, [SiH3]c1[c]cc(Br)o1 + [H], 119.3
tert-butyl: CC(C)(C)c1ccc(Br)o1, CC(C)(C)c1[c]cc(Br)o1 + [H], 119.6
cyclopropyl: Brc1ccc(C2CC2)o1, Brc1c[c]c(C2CC2)o1 + [H], 119.7
isopropyl: CC(C)c1ccc(Br)o1, CC(C)c1[c]cc(Br)o1 + [H], 119.7
benzyl: Brc1ccc(Cc2ccccc2)o1, Brc1c[c]c(Cc2ccccc2)o1 + [H], 119.8
H: Brc1ccco1, Brc1c[c]co1 + [H], 119.9
vinyl: C=Cc1ccc(Br)o1, C=Cc1[c]cc(Br)o1 + [H], 119.9
hydroxymethyl: OCc1ccc(Br)o1, OCc1[c]cc(Br)o1 + [H], 120.0
2-hydroxyethyl: OCCc1ccc(Br)o1, OCCc1[c]cc(Br)o1 + [H], 120.0
diazomethyl: [N-]=[N+]=Cc1ccc(Br)o1, [N-]=[N+]=Cc1[c]cc(Br)o1 + [H], 120.5
amino: Nc1ccc(Br)o1, Nc1[c]cc(Br)o1 + [H], 120.5
azidocarbonyl: [N-]=[N+]=NC(=O)c1ccc(Br)o1, [N-]=[N+]=NC(=O)c1[c]cc(Br)o1 + [H], 120.7
carboxy: O=C(O)c1ccc(Br)o1, O=C(O)c1[c]cc(Br)o1 + [H], 120.9
nitrosooxy: O=NOc1ccc(Br)o1, O=NOc1[c]cc(Br)o1 + [H], 120.9
cyano: N#Cc1ccc(Br)o1, N#Cc1[c]cc(Br)o1 + [H], 121.0
bromo: Brc1ccc(Br)o1, Brc1[c]cc(Br)o1 + [H], 121.1
trifluoromethyl: FC(F)(F)c1ccc(Br)o1, FC(F)(F)c1[c]cc(Br)o1 + [H], 121.1
nitro: O=[N+]([O-])c1ccc(Br)o1, O=[N+]([O-])c1[c]cc(Br)o1 + [H], 122.1
sulfooxy: O=S(=O)(O)Oc1ccc(Br)o1, O=S(=O)(O)Oc1[c]cc(Br)o1 + [H], 122.1

### Proton affinity

substituent: molecule, product, proton affinity (kcal/mol)
nitro: O=C(O)CNC(=O)NC[N+](=O)[O-], O=C(O)CNC(=[OH+])NC[N+](=O)[O-], 207.8
cyano: N#CCNC(=O)NCC(=O)O, N#CCNC(=[OH+])NCC(=O)O, 210.3
chloro: O=C(O)CNC(=O)NCCl, O=C(O)CNC(=[OH+])NCCl, 210.4
fluoro: O=C(O)CNC(=O)NCF, O=C(O)CNC(=[OH+])NCF, 212.4
trifluoromethyl: O=C(O)CNC(=O)NCC(F)(F)F, O=C(O)CNC(=[OH+])NCC(F)(F)F, 213.0
methylsulfonyl: CS(=O)(=O)CNC(=O)NCC(=O)O, CS(=O)(=O)CNC(=[OH+])NCC(=O)O, 213.6
hydroxy: O=C(O)CNC(=O)NCO, O=C(O)CNC(=[OH+])NCO, 215.4
bromo: O=C(O)CNC(=O)NCBr, O=C(O)CNC(=[OH+])NCBr, 215.6
mercapto: O=C(O)CNC(=O)NCS, O=C(O)CNC(=[OH+])NCS, 215.8
formyl: O=CCNC(=O)NCC(=O)O, O=CCNC(=[OH+])NCC(=O)O, 218.5
carboxy: O=C(O)CNC(=O)NCC(=O)O, O=C(O)CNC(=[OH+])NCC(=O)O, 219.3
methoxycarbonyl: COC(=O)CNC(=O)NCC(=O)O, COC(=O)CNC(=[OH+])NCC(=O)O, 219.3
ethynyl: C#CCNC(=O)NCC(=O)O, C#CCNC(=[OH+])NCC(=O)O, 219.6
aminomethyl: NCCNC(=O)NCC(=O)O, NCCNC(=[OH+])NCC(=O)O, 219.7
methylthio: CSCNC(=O)NCC(=O)O, CSCNC(=[OH+])NCC(=O)O, 219.8
H: CNC(=O)NCC(=O)O, CNC(=[OH+])NCC(=O)O, 220.4
amino: NCNC(=O)NCC(=O)O, NCNC(=[OH+])NCC(=O)O, 220.5
acetoxy: CC(=O)OCNC(=O)NCC(=O)O, CC(=O)OCNC(=[OH+])NCC(=O)O, 220.8
phenyl: O=C(O)CNC(=O)NCc1ccccc1, O=C(O)CNC(=[OH+])NCc1ccccc1, 221.1
vinyl: C=CCNC(=O)NCC(=O)O, C=CCNC(=[OH+])NCC(=O)O, 221.3
methyl: CCNC(=O)NCC(=O)O, CCNC(=[OH+])NCC(=O)O, 221.6
methoxy: COCNC(=O)NCC(=O)O, COCNC(=[OH+])NCC(=O)O, 221.6
ethyl: CCCNC(=O)NCC(=O)O, CCCNC(=[OH+])NCC(=O)O, 221.8
acetyl: CC(=O)CNC(=O)NCC(=O)O, CC(=O)CNC(=[OH+])NCC(=O)O, 222.2
cyclopropyl: O=C(O)CNC(=O)NCC1CC1, O=C(O)CNC(=[OH+])NCC1CC1, 222.5
acetamido: CC(=O)NCNC(=O)NCC(=O)O, CC(=O)NCNC(=[OH+])NCC(=O)O, 222.5
isopropyl: CC(C)CNC(=O)NCC(=O)O, CC(C)CNC(=[OH+])NCC(=O)O, 222.6
tert-butyl: CC(C)(C)CNC(=O)NCC(=O)O, CC(C)(C)CNC(=[OH+])NCC(=O)O, 223.2
carbamoyl: NC(=O)CNC(=O)NCC(=O)O, NC(=O)CNC(=[OH+])NCC(=O)O, 224.0
hydroxymethyl: O=C(O)CNC(=O)NCCO, O=C(O)CNC(=[OH+])NCCO, 224.5
benzyl: O=C(O)CNC(=O)NCCc1ccccc1, O=C(O)CNC(=[OH+])NCCc1ccccc1, 225.8

nitro: CCc1ccc2nc([N+](=O)[O-])[nH]c2c1, CCc1ccc2[nH+]c([N+](=O)[O-])[nH]c2c1, 215.0
cyano: CCc1ccc2nc(C#N)[nH]c2c1, CCc1ccc2[nH+]c(C#N)[nH]c2c1, 216.9
trifluoromethyl: CCc1ccc2nc(C(F)(F)F)[nH]c2c1, CCc1ccc2[nH+]c(C(F)(F)F)[nH]c2c1, 220.0
fluoro: CCc1ccc2nc(F)[nH]c2c1, CCc1ccc2[nH+]c(F)[nH]c2c1, 220.3
carbamoyl: CCc1ccc2nc(C(N)=O)[nH]c2c1, CCc1ccc2[nH+]c(C(N)=O)[nH]c2c1, 221.0
formyl: CCc1ccc2nc(C=O)[nH]c2c1, CCc1ccc2[nH+]c(C=O)[nH]c2c1, 221.1
methylsulfonyl: CCc1ccc2nc(S(C)(=O)=O)[nH]c2c1, CCc1ccc2[nH+]c(S(C)(=O)=O)[nH]c2c1, 221.5
carboxy: CCc1ccc2nc(C(=O)O)[nH]c2c1, CCc1ccc2[nH+]c(C(=O)O)[nH]c2c1, 223.6
acetyl: CCc1ccc2nc(C(C)=O)[nH]c2c1, CCc1ccc2[nH+]c(C(C)=O)[nH]c2c1, 224.3
chloro: CCc1ccc2nc(Cl)[nH]c2c1, CCc1ccc2[nH+]c(Cl)[nH]c2c1, 224.5
hydroxy: CCc1ccc2nc(O)[nH]c2c1, CCc1ccc2[nH+]c(O)[nH]c2c1, 224.7
bromo: CCc1ccc2nc(Br)[nH]c2c1, CCc1ccc2[nH+]c(Br)[nH]c2c1, 225.7
mercapto: CCc1ccc2nc(S)[nH]c2c1, CCc1ccc2[nH+]c(S)[nH]c2c1, 228.3
methoxy: CCc1ccc2nc(OC)[nH]c2c1, CCc1ccc2[nH+]c(OC)[nH]c2c1, 229.1
methoxycarbonyl: CCc1ccc2nc(C(=O)OC)[nH]c2c1, CCc1ccc2[nH+]c(C(=O)OC)[nH]c2c1, 229.4
H: CCc1ccc2nc[nH]c2c1, CCc1ccc2[nH+]c[nH]c2c1, 230.1
ethynyl: C#Cc1nc2ccc(CC)cc2[nH]1, C#Cc1[nH]c2cc(CC)ccc2[nH+]1, 230.2
acetamido: CCc1ccc2nc(NC(C)=O)[nH]c2c1, CCc1ccc2[nH+]c(NC(C)=O)[nH]c2c1, 230.5
acetoxy: CCc1ccc2nc(OC(C)=O)[nH]c2c1, CCc1ccc2[nH+]c(OC(C)=O)[nH]c2c1, 231.2
methylthio: CCc1ccc2nc(SC)[nH]c2c1, CCc1ccc2[nH+]c(SC)[nH]c2c1, 231.3
vinyl: C=Cc1nc2ccc(CC)cc2[nH]1, C=Cc1[nH]c2cc(CC)ccc2[nH+]1, 232.9
hydroxymethyl: CCc1ccc2nc(CO)[nH]c2c1, CCc1ccc2[nH+]c(CO)[nH]c2c1, 233.4
methyl: CCc1ccc2nc(C)[nH]c2c1, CCc1ccc2[nH+]c(C)[nH]c2c1, 234.2
cyclopropyl: CCc1ccc2nc(C3CC3)[nH]c2c1, CCc1ccc2[nH+]c(C3CC3)[nH]c2c1, 235.3
ethyl: CCc1ccc2nc(CC)[nH]c2c1, CCc1ccc2[nH+]c(CC)[nH]c2c1, 235.6
phenyl: CCc1ccc2nc(-c3ccccc3)[nH]c2c1, CCc1ccc2[nH+]c(-c3ccccc3)[nH]c2c1, 235.7
isopropyl: CCc1ccc2nc(C(C)C)[nH]c2c1, CCc1ccc2[nH+]c(C(C)C)[nH]c2c1, 236.4
aminomethyl: CCc1ccc2nc(CN)[nH]c2c1, CCc1ccc2[nH+]c(CN)[nH]c2c1, 236.4
tert-butyl: CCc1ccc2nc(C(C)(C)C)[nH]c2c1, CCc1ccc2[nH+]c(C(C)(C)C)[nH]c2c1, 237.2
benzyl: CCc1ccc2nc(Cc3ccccc3)[nH]c2c1, CCc1ccc2[nH+]c(Cc3ccccc3)[nH]c2c1, 237.4
dimethylamino: CCc1ccc2nc(N(C)C)[nH]c2c1, CCc1ccc2[nH+]c(N(C)C)[nH]c2c1, 239.6